Calculated reaction enthalpies from bond strengths (isolated molecules, 298.15 K, bond dissociation enthalpies in kJ/mol, ±2 kJ/mol)

CCCNC(=O)NCS + hydrogen peroxide, OO -> CCCNO + O=C(O)NCS: ΔH -112 kJ/mol
  broken: N-C in CCCNC(=O)NCS 402, O-O in hydrogen peroxide, OO 210
  formed: N-O in CCCNO 263, C-O in O=C(O)NCS 461

CCCc1ccns1 + hydrogen bromide, Br -> bromomethane, CBr + CCc1ccns1: ΔH 22 kJ/mol
  broken: C-C in CCCc1ccns1 377, Br-H in hydrogen bromide, Br 365
  formed: C-Br in bromomethane, CBr 294, C-H in CCc1ccns1 426